Bond dissociation enthalpies (computed, isolated molecules, 298.15 K, machine-learned potential, ±2 kJ/mol)

O=C(C=CCF)CF:

bond: radicals formed | bond dissociation enthalpy (kJ/mol)
C-H: O=C(C=C[CH]F)CF + hydrogen atom, [H] | 335
C-C: O=[C]C=CCF + [CH2]F | 347
C-H: O=C([CH]F)C=CCF + hydrogen atom, [H] | 377
C-F: [CH2]C=CC(=O)CF + fluorine atom, [F] | 390
C-C: O=[C]CF + [CH]=CCF | 410
C-F: [CH2]C(=O)C=CCF + fluorine atom, [F] | 432
C-C: [CH]=CC(=O)CF + [CH2]F | 434
C-H: O=C(C=[C]CF)CF + hydrogen atom, [H] | 461
C-H: O=C([C]=CCF)CF + hydrogen atom, [H] | 473

c1ccc(-c2cnc(-c3ccccc3)cn2)cc1:

C-H: [c]1nc(-c2ccccc2)cnc1-c1ccccc1 + hydrogen atom, [H] | 440
C-H: [c]1ccccc1-c1cnc(-c2ccccc2)cn1 + hydrogen atom, [H] | 468
C-H: [c]1cccc(-c2cnc(-c3ccccc3)cn2)c1 + hydrogen atom, [H] | 471
C-H: [c]1ccc(-c2cnc(-c3ccccc3)cn2)cc1 + hydrogen atom, [H] | 472
C-C: phenyl radical, [c]1ccccc1 + [c]1cnc(-c2ccccc2)cn1 | 482

CC(=O)NCC(O)CC=O:

C-C: CC(=O)NC[CH]O + [CH2]C=O | 333
C-C: [CH2]NC(C)=O + O=CC[CH]O | 347
C-C: [CH2]C(O)CNC(C)=O + formyl radical, [CH]=O | 362
C-C: methyl radical, [CH3] + O=[C]NCC(O)CC=O | 371
C-H: CC(=O)NCC(O)C[C]=O + hydrogen atom, [H] | 376
C-H: CC(=O)NCC(O)[CH]C=O + hydrogen atom, [H] | 384
C-H: CC(=O)NC[C](O)CC=O + hydrogen atom, [H] | 392
C-H: CC(=O)N[CH]C(O)CC=O + hydrogen atom, [H] | 396
C-N: acetyl radical, C[C]=O + [NH]CC(O)CC=O | 409
C-O: CC(=O)NC[CH]CC=O + hydroxyl radical, [OH] | 411
C-H: [CH2]C(=O)NCC(O)CC=O + hydrogen atom, [H] | 412
C-N: CC([NH])=O + [CH2]C(O)CC=O | 415
N-H: CC(=O)[N]CC(O)CC=O + hydrogen atom, [H] | 455
O-H: CC(=O)NCC([O])CC=O + hydrogen atom, [H] | 457